Tautomers (computed, gas phase, 298.15 K, ±0.03 eV)

tautomer A	tautomer B	ΔH (A to B) (eV)	ΔG (A to B) (eV)	B at equilibrium (%)
N=C(O)c1ccc2ccc(C=O)nc2c1	NC(=O)c1ccc2ccc(C=O)nc2c1	-0.517	-0.531	>99
N=C(O)c1ccc2ccc(CO)nc2c1	NC(=O)c1ccc2ccc(CO)nc2c1	-0.514	-0.527	>99
N=C(O)c1ccc2ccc(Cl)cc2n1	NC(=O)c1ccc2ccc(Cl)cc2n1	-0.489	-0.514	>99
N=C(O)c1ccc2ccc(F)cc2n1	NC(=O)c1ccc2ccc(F)cc2n1	-0.488	-0.515	>99